# Conformers (computed, gas phase, atoms numbered as in the SMILES, hydrogens last, ±0.4 kJ/mol)

## NC(=O)C[C@@H](CO)CC=O

conformer: shape | ΔE (kJ/mol)
- 1: H11-N1-C2-O3 -13°; N1-C2-C4-C5 -136°; C2-C4-C5-C6 -51°; C4-C5-C6-O7 81°; C5-C6-O7-H18 -75°; hydrogen bond O7-H···O3 1.83 Å | 0.0
- 2: H11-N1-C2-O3 171°; N1-C2-C4-C5 -115°; C2-C4-C5-C6 -177°; C4-C5-C6-O7 50°; C5-C6-O7-H18 44°; hydrogen bond O7-H···O10 1.86 Å | 2.8
- 3: H11-N1-C2-O3 164°; N1-C2-C4-C5 102°; C2-C4-C5-C6 174°; C4-C5-C6-O7 175°; C5-C6-O7-H18 172°; hydrogen bond N1-H···O10 2.18 Å | 3.3
- 4: H11-N1-C2-O3 -4°; N1-C2-C4-C5 -133°; C2-C4-C5-C6 68°; C4-C5-C6-O7 70°; C5-C6-O7-H18 81°; hydrogen bond O7-H···O10 2.21 Å | 4.3
- 5: H11-N1-C2-O3 -172°; N1-C2-C4-C5 173°; C2-C4-C5-C6 168°; C4-C5-C6-O7 171°; C5-C6-O7-H18 38°; hydrogen bond O7-H···O10 2.06 Å | 5.2

## NC(=O)CCCC=O

- 1: H9-N1-C2-O3 8°; N1-C2-C4-C5 103°; C2-C4-C5-C6 -62°; C4-C5-C6-C7 -62°; C5-C6-C7-O8 93°; hydrogen bond N1-H···O8 2.21 Å | 0.0
- 2: H9-N1-C2-O3 -6°; N1-C2-C4-C5 160°; C2-C4-C5-C6 -65°; C4-C5-C6-C7 -68°; C5-C6-C7-O8 -2° | 0.7
- 3: H9-N1-C2-O3 -9°; N1-C2-C4-C5 169°; C2-C4-C5-C6 -67°; C4-C5-C6-C7 -177°; C5-C6-C7-O8 2° | 4.8
- 4: H9-N1-C2-O3 -171°; N1-C2-C4-C5 -141°; C2-C4-C5-C6 -172°; C4-C5-C6-C7 -69°; C5-C6-C7-O8 -2° | 5.0

## N[C@@H](CC=O)CCc1ccccc1

- 1: H14-N1-C2-C3 -177°; N1-C2-C3-C4 -64°; C2-C3-C4-O5 0°; N1-C2-C6-C7 65°; C2-C6-C7-C8 60°; hydrogen bond N1-H···O5 2.29 Å | 0.0
- 2: H14-N1-C2-C3 -177°; N1-C2-C3-C4 -66°; C2-C3-C4-O5 -1°; N1-C2-C6-C7 157°; C2-C6-C7-C8 66° | 3.1
- 3: H14-N1-C2-C3 167°; N1-C2-C3-C4 60°; C2-C3-C4-O5 -2°; N1-C2-C6-C7 60°; C2-C6-C7-C8 60° | 3.8
- 4: H14-N1-C2-C3 175°; N1-C2-C3-C4 -55°; C2-C3-C4-O5 140°; N1-C2-C6-C7 62°; C2-C6-C7-C8 61° | 5.6
- 5: H14-N1-C2-C3 -180°; N1-C2-C3-C4 -168°; C2-C3-C4-O5 5°; N1-C2-C6-C7 68°; C2-C6-C7-C8 178° | 7.5

## N[C@@H](CC=O)Cc1ccncc1

- 1: H13-N1-C2-C3 68°; N1-C2-C3-C4 -65°; C2-C3-C4-O5 0°; N1-C2-C6-C7 64°; C2-C6-C7-C8 -104° | 0.0
- 2: H13-N1-C2-C3 69°; N1-C2-C3-C4 -65°; C2-C3-C4-O5 -1°; N1-C2-C6-C7 178°; C2-C6-C7-C8 -69° | 1.6
- 3: H13-N1-C2-C3 -70°; N1-C2-C3-C4 61°; C2-C3-C4-O5 -1°; N1-C2-C6-C7 60°; C2-C6-C7-C8 -100° | 4.5
- 4: H13-N1-C2-C3 63°; N1-C2-C3-C4 -64°; C2-C3-C4-O5 -3°; N1-C2-C6-C7 -64°; C2-C6-C7-C8 -95° | 4.6
- 5: H13-N1-C2-C3 -58°; N1-C2-C3-C4 -63°; C2-C3-C4-O5 -2°; N1-C2-C6-C7 173°; C2-C6-C7-C8 111° | 5.6